# Computed reaction enthalpies from bond strengths (isolated molecules, 298.15 K, bond dissociation enthalpies in kJ/mol, machine-learned potential, ±1.8 kJ/mol)

CC(=O)C(F)F + N -> NCC(=O)C(F)F + [H][H]
Broken: C-H in CC(=O)C(F)F 401.8, N-H in N 448.6
Formed: C-N in NCC(=O)C(F)F 332.2, H-H in [H][H] 435.4
ΔH = 850.4 - 767.6 = 82.8 kJ/mol